Tautomeric equilibria, computed (isolated molecules, 298.15 K, ±0.5 kcal/mol)

tautomer A,tautomer B,ΔH (A to B) (kcal/mol),ΔG (A to B) (kcal/mol)
COC(O)=CN=C(O)CC1CC1,COC(=O)CNC(=O)CC1CC1,-33.6,-34.8
COC(O)=CNC(O)=CC1CC1,COC(=O)CNC(=O)CC1CC1,-47.7,-48.1
COC(=O)CN=C(O)CC1CC1,COC(=O)CNC(=O)CC1CC1,-14.0,-15.1
COC(=O)CNC(O)=CC1CC1,COC(=O)CNC(=O)CC1CC1,-23.4,-23.9
COC(=O)CN=C(O)CCN,COC(=O)CNC(=O)CCN,-13.4,-13.7
COC(O)=CN=C(O)CCN,COC(=O)CNC(=O)CCN,-30.9,-31.6
COC(O)=CNC(O)=CCN,COC(=O)CNC(=O)CCN,-44.7,-45.1
COC(O)=CNC(=O)CCN,COC(=O)CNC(=O)CCN,-22.0,-22.9
COC(=O)CN=C(O)CCO,COC(=O)CNC(=O)CCO,-13.7,-14.0
COC(O)=CNC(=O)CCO,COC(=O)CNC(=O)CCO,-23.7,-23.6
COC(O)=CNC(O)=CCO,COC(=O)CNC(=O)CCO,-49.1,-48.6
COC(O)=CN=C(O)CCO,COC(=O)CNC(=O)CCO,-34.4,-34.3
COC(O)=CN=C(O)CCc1ccccc1,COC(=O)CNC(=O)CCc1ccccc1,-33.0,-33.0
COC(O)=CNC(=O)CCc1ccccc1,COC(=O)CNC(=O)CCc1ccccc1,-21.9,-21.8
COC(O)=CNC(O)=CCc1ccccc1,COC(=O)CNC(=O)CCc1ccccc1,-51.7,-51.0
COC(=O)CN=C(O)CCc1ccccc1,COC(=O)CNC(=O)CCc1ccccc1,-13.0,-13.7
COC(=O)CN=C(O)CF,COC(=O)CNC(=O)CF,-16.1,-17.1
COC(O)=CN=C(O)CF,COC(=O)CNC(=O)CF,-37.9,-37.9
COC(O)=CNC(=O)CF,COC(=O)CNC(=O)CF,-21.8,-22.9
COC(=O)CNC(O)=CF,COC(=O)CNC(=O)CF,-27.9,-28.9
COC(=O)CNC(O)C=N,COC(=O)CNC(=O)CN,-23.5,-24.0
COC(O)=CN=C(O)CN,COC(=O)CNC(=O)CN,-31.8,-33.0
COC(=O)CNC(O)=CN,COC(=O)CNC(=O)CN,-21.7,-22.4
COC(O)=CNC(O)=CN,COC(=O)CNC(=O)CN,-46.0,-46.6
COC(O)=CNC(=O)CN=C(C)O,COC(=O)CNC(=O)CNC(C)=O,-35.6,-36.4
COC(O)=CN=C(O)CN=C(C)O,COC(=O)CNC(=O)CNC(C)=O,-47.6,-46.9
C=C(O)NC=C(O)NCC(=O)OC,COC(=O)CNC(=O)CNC(C)=O,-52.8,-52.8
COC(=O)CNC(=O)CN=C(C)O,COC(=O)CNC(=O)CNC(C)=O,-12.6,-12.7
COC(=O)CN=C(O)CN[N+](=O)[O-],COC(=O)CNC(=O)CN[N+](=O)[O-],-12.3,-13.3
COC(O)=CNC(=O)CN[N+](=O)[O-],COC(=O)CNC(=O)CN[N+](=O)[O-],-23.3,-24.0
COC(=O)CNC(O)=CN[N+](=O)[O-],COC(=O)CNC(=O)CN[N+](=O)[O-],-23.8,-24.4
COC(O)=CN=C(O)CN[N+](=O)[O-],COC(=O)CNC(=O)CN[N+](=O)[O-],-34.9,-35.7